## Tautomers (computed, isolated molecules, 298.15 K, ±2 kJ/mol)

| tautomer A | tautomer B | ΔH (A to B) (kJ/mol) | ΔG (A to B) (kJ/mol) |
| --- | --- | --- | --- |
| CC(=N)OCCC(C)=O | C=C(O)CCOC(C)=N | 35.9 | 44.4 |
| CC(=N)OCCC(C)=O | CC(=N)OCC=C(C)O | 40.1 | 43.5 |
| CC(=N)OCOC(C)=O | C=C(O)OCOC(C)=N | 106.9 | 109.3 |
| CC(=O)CCC(=N)OCOC(F)(F)F | C=C(O)CCC(=N)OCOC(F)(F)F | 51.9 | 52.4 |
| CC(=O)CCC(=N)OCOC(F)(F)F | CC(O)=CCC(=N)OCOC(F)(F)F | 47.9 | 46.6 |
| CC(=O)CCC(=N)OCc1cccs1 | C=C(O)CCC(=N)OCc1cccs1 | 47.4 | 53.6 |
| CC(=O)CCC(=N)OCc1cccs1 | CC(O)=CCC(=N)OCc1cccs1 | 35.7 | 39.0 |
| CC(=O)CCOC(=N)CC(=O)O | CC(=O)CCOC(=N)C=C(O)O | 39.0 | 42.2 |
| CC(=O)CCOC(=N)CC(=O)O | CC(O)=CCOC(=N)C=C(O)O | 73.5 | 83.2 |
| CC(=O)CCOC(=N)CC(=O)O | CC(=O)CCOC(N)=CC(=O)O | -7.0 | -1.6 |
| CC(=O)CCOC(=N)CC(=O)O | CC(O)=CCOC(=N)CC(=O)O | 13.4 | 20.2 |
| CC(=O)COC(=N)CCN | CC(O)=COC(=N)CCN | 27.5 | 31.7 |
| CC(=O)COC(=N)CCN | C=C(O)COC(=N)CCN | 45.1 | 47.6 |